Calculated conformers (isolated molecules, atoms numbered as in the SMILES, hydrogens last, ±0.4 kJ/mol)

Cc1ccc(CSSCB(O)O)cc1:

| conformer | shape | ΔE (kJ/mol) |
| --- | --- | --- |
| 1 | C4-C5-C6-S7 -104°; C5-C6-S7-S8 58°; C6-S7-S8-C9 -86°; S7-S8-C9-B10 -56°; S8-C9-B10-O11 -135° | 0.0 |
| 2 | C4-C5-C6-S7 -77°; C5-C6-S7-S8 -63°; C6-S7-S8-C9 -82°; S7-S8-C9-B10 178°; S8-C9-B10-O11 25° | 32.6 |
| 3 | C4-C5-C6-S7 -80°; C5-C6-S7-S8 -63°; C6-S7-S8-C9 -83°; S7-S8-C9-B10 -177°; S8-C9-B10-O11 -61° | 32.8 |
| 4 | C4-C5-C6-S7 -89°; C5-C6-S7-S8 180°; C6-S7-S8-C9 83°; S7-S8-C9-B10 -178°; S8-C9-B10-O11 -50° | 33.2 |

Cc1ccc(CSSCC(C)C)cc1:

| conformer | shape | ΔE (kJ/mol) |
| --- | --- | --- |
| 1 | C4-C5-C6-S7 -69°; C5-C6-S7-S8 -60°; C6-S7-S8-C9 86°; S7-S8-C9-C10 54°; S8-C9-C10-C11 -174° | 0.0 |
| 2 | C4-C5-C6-S7 -98°; C5-C6-S7-S8 58°; C6-S7-S8-C9 -89°; S7-S8-C9-C10 162°; S8-C9-C10-C11 -173° | 2.8 |
| 3 | C4-C5-C6-S7 76°; C5-C6-S7-S8 60°; C6-S7-S8-C9 -89°; S7-S8-C9-C10 161°; S8-C9-C10-C11 63° | 2.8 |
| 4 | C4-C5-C6-S7 -74°; C5-C6-S7-S8 -58°; C6-S7-S8-C9 90°; S7-S8-C9-C10 176°; S8-C9-C10-C11 64° | 3.3 |
| 5 | C4-C5-C6-S7 -71°; C5-C6-S7-S8 -65°; C6-S7-S8-C9 104°; S7-S8-C9-C10 -91°; S8-C9-C10-C11 173° | 3.8 |

Cc1ccc(CSSC[C@H]2CO2)cc1:

| conformer | shape | ΔE (kJ/mol) |
| --- | --- | --- |
| 1 | C4-C5-C6-S7 -101°; C5-C6-S7-S8 63°; C6-S7-S8-C9 -90°; S7-S8-C9-C10 -63°; S8-C9-C10-C11 100° | 0.0 |
| 2 | C4-C5-C6-S7 104°; C5-C6-S7-S8 -60°; C6-S7-S8-C9 89°; S7-S8-C9-C10 66°; S8-C9-C10-C11 92° | 3.7 |
| 3 | C4-C5-C6-S7 -74°; C5-C6-S7-S8 -56°; C6-S7-S8-C9 90°; S7-S8-C9-C10 175°; S8-C9-C10-C11 89° | 5.1 |
| 4 | C4-C5-C6-S7 73°; C5-C6-S7-S8 61°; C6-S7-S8-C9 -89°; S7-S8-C9-C10 -67°; S8-C9-C10-C11 -146° | 5.2 |
| 5 | C4-C5-C6-S7 99°; C5-C6-S7-S8 -77°; C6-S7-S8-C9 109°; S7-S8-C9-C10 -73°; S8-C9-C10-C11 99° | 6.0 |

Cc1ccc(CSSCCN)cc1:

| conformer | shape | ΔE (kJ/mol) |
| --- | --- | --- |
| 1 | C4-C5-C6-S7 69°; C5-C6-S7-S8 60°; C6-S7-S8-C9 -87°; S7-S8-C9-C10 -57°; S8-C9-C10-N11 -60° | 0.0 |
| 2 | C4-C5-C6-S7 -106°; C5-C6-S7-S8 61°; C6-S7-S8-C9 -86°; S7-S8-C9-C10 -60°; S8-C9-C10-N11 177° | 1.7 |
| 3 | C4-C5-C6-S7 105°; C5-C6-S7-S8 -59°; C6-S7-S8-C9 92°; S7-S8-C9-C10 -171°; S8-C9-C10-N11 68° | 3.4 |
| 4 | C4-C5-C6-S7 115°; C5-C6-S7-S8 -64°; C6-S7-S8-C9 115°; S7-S8-C9-C10 -69°; S8-C9-C10-N11 -64° | 4.2 |
| 5 | C4-C5-C6-S7 -57°; C5-C6-S7-S8 -52°; C6-S7-S8-C9 -93°; S7-S8-C9-C10 68°; S8-C9-C10-N11 57° | 4.8 |

Cc1ccc(CSSCN(C)C)cc1:

| conformer | shape | ΔE (kJ/mol) |
| --- | --- | --- |
| 1 | C4-C5-C6-S7 -100°; C5-C6-S7-S8 58°; C6-S7-S8-C9 -91°; S7-S8-C9-N10 -175°; S8-C9-N10-C11 -67° | 0.0 |
| 2 | C4-C5-C6-S7 -101°; C5-C6-S7-S8 58°; C6-S7-S8-C9 -92°; S7-S8-C9-N10 -176°; S8-C9-N10-C11 -67° | 0.1 |
| 3 | C4-C5-C6-S7 -95°; C5-C6-S7-S8 -179°; C6-S7-S8-C9 -91°; S7-S8-C9-N10 -94°; S8-C9-N10-C11 -66° | 4.6 |
| 4 | C4-C5-C6-S7 75°; C5-C6-S7-S8 62°; C6-S7-S8-C9 90°; S7-S8-C9-N10 92°; S8-C9-N10-C11 -64° | 4.9 |
| 5 | C4-C5-C6-S7 110°; C5-C6-S7-S8 -62°; C6-S7-S8-C9 -86°; S7-S8-C9-N10 74°; S8-C9-N10-C11 73° | 6.3 |

ClCCSSC[C@H]1CO1:

| conformer | shape | ΔE (kJ/mol) |
| --- | --- | --- |
| 1 | Cl1-C2-C3-S4 62°; C2-C3-S4-S5 60°; C3-S4-S5-C6 -96°; S4-S5-C6-C7 -67°; S5-C6-C7-C8 99° | 0.0 |
| 2 | Cl1-C2-C3-S4 -65°; C2-C3-S4-S5 -58°; C3-S4-S5-C6 -86°; S4-S5-C6-C7 90°; S5-C6-C7-C8 -148° | 2.1 |
| 3 | Cl1-C2-C3-S4 178°; C2-C3-S4-S5 -66°; C3-S4-S5-C6 -92°; S4-S5-C6-C7 67°; S5-C6-C7-C8 83° | 3.1 |
| 4 | Cl1-C2-C3-S4 67°; C2-C3-S4-S5 65°; C3-S4-S5-C6 93°; S4-S5-C6-C7 -71°; S5-C6-C7-C8 98° | 4.4 |
| 5 | Cl1-C2-C3-S4 -67°; C2-C3-S4-S5 -68°; C3-S4-S5-C6 -87°; S4-S5-C6-C7 -70°; S5-C6-C7-C8 98° | 5.1 |